## Calculated proton affinities (gas phase, 298.15 K, machine-learned potential, ±1.7 kJ/mol)

### CCC(Cl)S(C)(=O)=O

{"ion_formed": "CCC(Cl)S(C)(=O)=[OH+]", "atom": "O", "proton_affinity_kj_per_mol": 797}

### CCC(O)Cl

{"ion_formed": "CCC([OH2+])Cl", "atom": "O", "proton_affinity_kj_per_mol": 743}

### CCC(S)Cl

{"ion_formed": "CCC([SH2+])Cl", "atom": "S", "proton_affinity_kj_per_mol": 769}